## Reaction energies, calculated (gas phase, 298.15 K, ±3 kJ/mol)

reaction: reaction enthalpy (kJ/mol); Gibbs energy of reaction (kJ/mol)
CN(CN)C(=O)CF + chlorine (ClCl) → CN(C(=O)CF)C(N)Cl + hydrogen chloride (Cl): -133.4; -129.5